# Calculated effects of one substituent (gas phase, 298.15 K, ±0.02 eV)

## Bond dissociation enthalpy

substituent	molecule	product	bond dissociation enthalpy (eV)
H	CSC(=O)CCC=O	CSC(=O)[CH]CC=O + [H]	4.061
ethyl	CCC(=O)CCC(=O)SC	CCC(=O)C[CH]C(=O)SC + [H]	4.066
methylsulfonyl	CSC(=O)CCC(=O)S(C)(=O)=O	CSC(=O)[CH]CC(=O)S(C)(=O)=O + [H]	4.074
hydroxy	CSC(=O)CCC(=O)O	CSC(=O)[CH]CC(=O)O + [H]	4.084
trifluoromethoxy	CSC(=O)CCC(=O)OC(F)(F)F	CSC(=O)[CH]CC(=O)OC(F)(F)F + [H]	4.094
nitro	CSC(=O)CCC(=O)[N+](=O)[O-]	CSC(=O)[CH]CC(=O)[N+](=O)[O-] + [H]	4.121

## Deprotonation enthalpy

substituent	molecule	product	deprotonation enthalpy (eV)
carboxy	CC(=O)CC(=O)C(=O)O	CC(=O)[CH-]C(=O)C(=O)O	13.901
chloromethyl	CC(=O)CC(=O)CCl	CC(=O)[CH-]C(=O)CCl	14.486
phenoxy	CC(=O)CC(=O)Oc1ccccc1	CC(=O)[CH-]C(=O)Oc1ccccc1	14.567
allyl	C=CCC(=O)CC(C)=O	C=CCC(=O)[CH-]C(C)=O	14.675
methylthio	CSC(=O)CC(C)=O	CSC(=O)[CH-]C(C)=O	14.690
4-methoxyphenyl	COc1ccc(C(=O)CC(C)=O)cc1	COc1ccc(C(=O)[CH-]C(C)=O)cc1	14.729
methyl	CC(=O)CC(C)=O	CC(=O)[CH-]C(C)=O	14.807
methoxy	COC(=O)CC(C)=O	COC(=O)[CH-]C(C)=O	14.844

substituent	molecule	product	deprotonation enthalpy (eV)
nitro	O=C(C[N+](=O)[O-])OC[N+](=O)[O-]	O=C([CH-][N+](=O)[O-])OC[N+](=O)[O-]	14.038
mercapto	O=C(C[N+](=O)[O-])OCS	O=C([CH-][N+](=O)[O-])OCS	14.356
methylthio	CSCOC(=O)C[N+](=O)[O-]	CSCOC(=O)[CH-][N+](=O)[O-]	14.443
phenyl	O=C(C[N+](=O)[O-])OCc1ccccc1	O=C([CH-][N+](=O)[O-])OCc1ccccc1	14.463
amino	NCOC(=O)C[N+](=O)[O-]	NCOC(=O)[CH-][N+](=O)[O-]	14.583
dimethylamino	CN(C)COC(=O)C[N+](=O)[O-]	CN(C)COC(=O)[CH-][N+](=O)[O-]	14.586
H	COC(=O)C[N+](=O)[O-]	COC(=O)[CH-][N+](=O)[O-]	14.604
ethyl	CCCOC(=O)C[N+](=O)[O-]	CCCOC(=O)[CH-][N+](=O)[O-]	14.610